Calculated geometry and vibrations (isolated molecules, Å, at the energy minimum)

**C=Cc1cccc(S(=O)(=O)NCOC)c1, C10H13NO3S**

Harmonic vibrations (cm^-1): 18, 25, 39, 46, 97, 130, 132, 192, 211, 220, 248, 279, 317, 367, 376, 421, 434, 448, 454, 493, 554, 572, 584, 604, 674, 703, 722, 818, 850, 881, 922, 935, 940, 954, 1000, 1012, 1016, 1063, 1063, 1107, 1113, 1120, 1166, 1184, 1187, 1198, 1234, 1240, 1301, 1338, 1340, 1344, 1399, 1428, 1453, 1458, 1469, 1486, 1497, 1502, 1512, 1516, 1620, 1644, 1683, 3024, 3042, 3099, 3119, 3154, 3157, 3162, 3179, 3200, 3206, 3215, 3249, 3614
Zero-point energy: 139.8 kcal/mol
Entropy at 298.15 K (vibrations below 60 cm^-1 counted as 60): 518.4 J/(mol K)
Rotational constants (GHz): 1.077, 0.297, 0.277

28
C10H13NO3S
H 1.99 -0.02 1.38
S 0.26 1.32 0.91
O 1.25 2.19 0.37
C -1.62 -0.92 -2.53
C 1.53 -0.02 -4.31
C -1.77 -0.07 -0.28
H 0.96 0.42 5.60
H 0.91 1.36 4.09
O -0.79 1.78 1.76
C -2.33 -0.77 -1.34
C 0.45 -0.78 2.62
C 0.21 0.34 -1.63
O 0.94 -0.71 3.93
C 0.54 0.47 4.60
H -0.19 -1.12 -4.72
H -0.63 -0.59 2.59
C 0.34 -0.53 -3.98
H -2.31 0.08 0.64
H -0.55 0.53 4.66
C -0.49 0.47 -0.44
H 1.19 0.80 -1.71
H -2.07 -1.46 -3.36
C -0.35 -0.36 -2.70
N 1.08 0.19 1.75
H 0.66 -1.79 2.27
H 2.12 0.58 -3.63
H 1.95 -0.20 -5.29
H -3.32 -1.19 -1.25

**C=Cc1cccc(S(=O)(=O)NCS)c1, C9H11NO2S2**

Harmonic vibrations (cm^-1): 17, 28, 47, 74, 125, 133, 155, 207, 238, 249, 295, 311, 323, 381, 421, 449, 464, 490, 556, 575, 584, 626, 674, 705, 722, 761, 807, 820, 869, 910, 924, 937, 942, 1002, 1013, 1016, 1054, 1063, 1101, 1109, 1120, 1187, 1199, 1237, 1240, 1302, 1334, 1338, 1344, 1390, 1442, 1456, 1469, 1507, 1511, 1619, 1645, 1683, 2708, 3028, 3144, 3155, 3163, 3181, 3200, 3204, 3215, 3250, 3554
Zero-point energy: 118.7 kcal/mol
Entropy at 298.15 K (vibrations below 60 cm^-1 counted as 60): 501.4 J/(mol K)
Rotational constants (GHz): 0.792, 0.314, 0.301

25
C9H11NO2S2
H 0.04 3.56 0.89
H 0.44 2.02 1.66
S -1.12 1.66 -0.88
S -0.97 3.25 3.06
H -1.99 1.43 1.16
H 1.06 -4.03 -0.06
C 0.10 0.39 -0.75
O -2.32 1.08 -1.36
H 3.44 -0.04 -0.59
O -0.50 2.78 -1.51
H -1.38 -1.14 -0.62
C 1.45 0.73 -0.75
H -1.80 4.19 2.59
H -1.16 -4.92 -0.30
C -0.32 -0.92 -0.60
H 1.74 1.76 -0.90
C 0.24 -3.35 -0.29
C -0.37 2.72 1.45
C 1.98 -1.60 -0.43
H 2.72 -2.38 -0.30
C -0.99 -3.86 -0.42
H -1.84 -3.24 -0.67
C 2.39 -0.28 -0.59
N -1.44 2.12 0.66
C 0.62 -1.94 -0.44

**CC(=O)CNS(=O)(=O)c1cccc(C(=O)O)c1, C10H11NO5S**

Harmonic vibrations (cm^-1): 30, 44, 59, 68, 90, 114, 124, 156, 166, 222, 237, 241, 283, 312, 359, 365, 415, 424, 455, 470, 504, 518, 557, 578, 615, 620, 638, 657, 698, 720, 768, 810, 824, 835, 852, 924, 951, 964, 991, 1013, 1015, 1090, 1108, 1114, 1136, 1141, 1187, 1199, 1212, 1229, 1253, 1306, 1342, 1357, 1392, 1403, 1409, 1464, 1466, 1474, 1486, 1487, 1512, 1628, 1647, 1778, 1793, 3033, 3042, 3106, 3114, 3163, 3200, 3211, 3214, 3224, 3528, 3776
Zero-point energy: 131.4 kcal/mol
Entropy at 298.15 K (vibrations below 60 cm^-1 counted as 60): 538.6 J/(mol K)
Rotational constants (GHz): 0.624, 0.349, 0.295

28
C10H11NO5S
S -2.22 -1.48 -0.11
N -2.18 -0.75 -1.57
O -0.72 1.55 -1.56
H -1.09 -0.78 -3.35
C -1.68 0.52 1.68
H 0.63 -1.57 0.30
O 3.26 0.58 2.31
C -0.15 0.59 -2.03
O -3.55 -1.32 0.38
C 2.53 -0.14 1.44
H 1.23 1.77 2.90
H 4.19 0.36 2.12
C -1.15 -0.52 0.92
O -1.61 -2.76 -0.27
C 0.22 -0.75 0.87
H -0.31 -1.57 -1.99
H -1.22 2.14 3.01
H 1.85 -0.01 -1.69
C -0.82 1.33 2.41
H -2.75 0.67 1.70
H -2.64 0.15 -1.53
C 0.56 1.13 2.35
C 1.07 0.09 1.58
C 1.30 0.59 -2.41
C -0.91 -0.70 -2.27
H 1.69 1.61 -2.41
O 3.03 -0.87 0.61
H 1.44 0.14 -3.39

**CC(=O)CNS(=O)(=O)c1cccc(C(F)(F)F)c1, C10H10F3NO3S**

Harmonic vibrations (cm^-1): 11, 30, 45, 61, 81, 106, 113, 125, 136, 222, 224, 235, 272, 309, 326, 344, 364, 386, 438, 447, 459, 488, 507, 550, 577, 588, 618, 644, 654, 671, 711, 737, 809, 819, 828, 841, 921, 936, 956, 992, 1011, 1015, 1090, 1092, 1111, 1132, 1143, 1176, 1191, 1204, 1213, 1216, 1253, 1308, 1345, 1357, 1362, 1402, 1409, 1462, 1466, 1472, 1486, 1487, 1519, 1636, 1654, 1780, 3041, 3045, 3107, 3114, 3167, 3202, 3202, 3214, 3223, 3526
Zero-point energy: 125.0 kcal/mol
Entropy at 298.15 K (vibrations below 60 cm^-1 counted as 60): 556.4 J/(mol K)
Rotational constants (GHz): 0.565, 0.284, 0.254

28
C10H10F3NO3S
C -0.79 -0.23 -2.77
O 0.94 -2.80 2.28
H -1.49 2.90 1.60
C -0.74 -0.37 2.13
C 0.73 3.06 0.04
C -0.96 1.96 1.55
C 0.20 1.87 0.79
C -1.42 0.84 2.23
F 0.89 2.78 -1.27
S 1.21 -2.00 1.14
F -0.09 4.11 0.11
N 0.43 -2.71 -0.11
H -0.35 -0.70 -3.65
O 2.54 -1.72 0.69
H -2.32 0.91 2.83
H 0.50 -2.75 -2.20
H -1.09 -1.25 2.65
H 1.82 0.61 0.13
C -0.82 -1.19 -1.62
H -0.50 -2.99 0.17
F 1.93 3.45 0.49
C 0.44 -2.02 -1.39
H -0.15 0.61 -2.51
C 0.90 0.67 0.70
H 1.33 -1.40 -1.47
H -1.79 0.12 -2.99
O -1.78 -1.32 -0.89
C 0.42 -0.44 1.36

**CC(=O)CNS(=O)(=O)c1cccc(N)c1, C9H12N2O3S**

Harmonic vibrations (cm^-1): 32, 45, 66, 87, 111, 135, 164, 225, 227, 237, 287, 296, 316, 348, 369, 435, 444, 460, 491, 518, 538, 579, 600, 623, 657, 670, 700, 728, 800, 809, 827, 894, 908, 912, 930, 992, 997, 1012, 1086, 1089, 1110, 1139, 1142, 1186, 1202, 1211, 1252, 1296, 1338, 1347, 1352, 1397, 1404, 1462, 1474, 1485, 1486, 1489, 1522, 1635, 1649, 1670, 1781, 3036, 3039, 3111, 3114, 3163, 3177, 3188, 3202, 3222, 3514, 3564, 3665
Zero-point energy: 132.5 kcal/mol
Entropy at 298.15 K (vibrations below 60 cm^-1 counted as 60): 506.1 J/(mol K)
Rotational constants (GHz): 0.693, 0.515, 0.411

27
C9H12N2O3S
C -1.26 -1.68 0.21
H 0.94 3.26 0.70
S 2.25 0.04 1.13
C -1.52 2.25 -0.53
H 0.50 -2.65 -2.52
H 2.31 -1.45 -1.31
H -1.77 -2.77 -1.56
H -1.96 2.41 -1.50
O 0.46 1.62 -1.71
O 1.86 0.17 2.50
N 2.10 1.54 0.46
H -2.59 -1.64 1.74
H -0.42 -0.58 1.87
H -3.13 -2.46 0.40
H 0.30 1.82 1.47
H -1.69 3.11 0.12
C -0.98 -2.26 -1.03
C -0.05 1.97 -0.67
C 1.32 -1.52 -0.90
H -1.99 1.38 -0.06
C 0.81 2.18 0.57
C -0.24 -1.02 0.89
O 3.54 -0.43 0.74
C 1.03 -0.94 0.33
N -2.55 -1.70 0.74
H 2.43 1.52 -0.50
C 0.30 -2.19 -1.57

**CC(=O)CNS(=O)(=O)c1cccc(O)c1, C9H11NO4S**

Harmonic vibrations (cm^-1): 32, 40, 63, 83, 110, 130, 165, 224, 234, 236, 289, 316, 349, 352, 369, 446, 448, 460, 492, 521, 538, 578, 611, 621, 663, 697, 720, 796, 811, 827, 904, 905, 910, 928, 991, 993, 1014, 1088, 1099, 1112, 1143, 1179, 1198, 1205, 1212, 1253, 1289, 1330, 1346, 1355, 1398, 1407, 1463, 1472, 1486, 1486, 1499, 1515, 1640, 1654, 1782, 3037, 3041, 3110, 3113, 3164, 3173, 3203, 3210, 3222, 3522, 3840
Zero-point energy: 124.5 kcal/mol
Entropy at 298.15 K (vibrations below 60 cm^-1 counted as 60): 504.3 J/(mol K)
Rotational constants (GHz): 0.683, 0.517, 0.403

26
C9H11NO4S
C 1.87 1.90 -0.84
H -0.46 -1.32 -2.20
C 1.17 2.53 0.19
C 2.01 0.52 -0.85
H -2.57 -2.18 0.45
O 0.53 -1.86 2.41
C -1.68 -1.54 0.46
N -1.61 -0.85 1.74
C -1.79 -0.59 -0.72
C 0.58 1.78 1.20
C 0.73 0.39 1.17
O -0.33 0.21 3.53
H -2.14 0.02 1.73
H -1.91 -0.53 -2.85
O -2.08 0.57 -0.55
H 1.07 3.60 0.19
H 0.03 2.24 2.00
C -1.54 -1.19 -2.08
O 2.69 -0.15 -1.82
C 1.44 -0.25 0.17
H 2.32 2.49 -1.63
H -2.01 -2.17 -2.16
H 1.58 -1.32 0.18
S -0.12 -0.59 2.37
H -0.82 -2.20 0.36
H 3.06 0.49 -2.44